Bonds broken and formed, computed (gas phase, 298.15 K, bond dissociation enthalpies in kJ/mol, ±2 kJ/mol):

CN(C)CC=CC(=O)CCN + hydrogen chloride, Cl → NCl + CCC(=O)C=CCN(C)C
Broken: N-C in CN(C)CC=CC(=O)CCN 364, Cl-H in hydrogen chloride, Cl 431
Formed: N-Cl in NCl 256, C-H in CCC(=O)C=CCN(C)C 425
ΔH = 795 - 681 = 114 kJ/mol

CN(C)CC=CC(=O)CCl + water, O → CN(C)CC=CO + O=CCCl
Broken: C-C in CN(C)CC=CC(=O)CCl 404, O-H in water, O 496
Formed: C-O in CN(C)CC=CO 480, C-H in O=CCCl 373
ΔH = 900 - 853 = 47 kJ/mol